Calculated enthalpies of homolysis (isolated molecules, 298.15 K, ±0.5 kcal/mol)

CC(=O)Nc1cnn[nH]1

{"bond": "C-H", "radicals_formed": "CC(=O)Nc1[c]nn[nH]1 + hydrogen atom ([H])", "enthalpy_of_homolysis_kcal_per_mol": 119.7}
{"bond": "C-N", "radicals_formed": "CC([NH])=O + [c]1cnn[nH]1", "enthalpy_of_homolysis_kcal_per_mol": 119.1}
{"bond": "C-H", "radicals_formed": "[CH2]C(=O)Nc1cnn[nH]1 + hydrogen atom ([H])", "enthalpy_of_homolysis_kcal_per_mol": 98.0}
{"bond": "N-H", "radicals_formed": "CC(=O)NC1=CN=N[N]1 + hydrogen atom ([H])", "enthalpy_of_homolysis_kcal_per_mol": 96.5}
{"bond": "N-H", "radicals_formed": "CC(=O)[N]c1cnn[nH]1 + hydrogen atom ([H])", "enthalpy_of_homolysis_kcal_per_mol": 92.0}
{"bond": "C-C", "radicals_formed": "methyl radical ([CH3]) + O=[C]Nc1cnn[nH]1", "enthalpy_of_homolysis_kcal_per_mol": 91.9}
{"bond": "C-N", "radicals_formed": "acetyl radical (C[C]=O) + [NH]c1cnn[nH]1", "enthalpy_of_homolysis_kcal_per_mol": 81.5}

COC(=O)C(C)CC#N

{"bond": "C-C", "radicals_formed": "[CH2]C(C)C(=O)OC + [C]#N", "enthalpy_of_homolysis_kcal_per_mol": 121.5}
{"bond": "C-H", "radicals_formed": "[CH2]C(CC#N)C(=O)OC + hydrogen atom ([H])", "enthalpy_of_homolysis_kcal_per_mol": 102.6}
{"bond": "C-O", "radicals_formed": "methoxy radical (C[O]) + CC([C]=O)CC#N", "enthalpy_of_homolysis_kcal_per_mol": 101.0}
{"bond": "C-H", "radicals_formed": "[CH2]OC(=O)C(C)CC#N + hydrogen atom ([H])", "enthalpy_of_homolysis_kcal_per_mol": 99.7}
{"bond": "C-H", "radicals_formed": "COC(=O)C(C)[CH]C#N + hydrogen atom ([H])", "enthalpy_of_homolysis_kcal_per_mol": 93.9}
{"bond": "C-C", "radicals_formed": "CO[C]=O + C[CH]CC#N", "enthalpy_of_homolysis_kcal_per_mol": 92.9}
{"bond": "C-H", "radicals_formed": "COC(=O)[C](C)CC#N + hydrogen atom ([H])", "enthalpy_of_homolysis_kcal_per_mol": 92.3}
{"bond": "C-O", "radicals_formed": "methyl radical ([CH3]) + CC(CC#N)C([O])=O", "enthalpy_of_homolysis_kcal_per_mol": 89.2}
{"bond": "C-C", "radicals_formed": "COC(=O)[CH]CC#N + methyl radical ([CH3])", "enthalpy_of_homolysis_kcal_per_mol": 85.6}
{"bond": "C-C", "radicals_formed": "C[CH]C(=O)OC + [CH2]C#N", "enthalpy_of_homolysis_kcal_per_mol": 75.9}

CCCNC(=O)NCO

{"bond": "O-H", "radicals_formed": "CCCNC(=O)NC[O] + hydrogen atom ([H])", "enthalpy_of_homolysis_kcal_per_mol": 107.8}
{"bond": "N-H", "radicals_formed": "CCCNC(=O)[N]CO + hydrogen atom ([H])", "enthalpy_of_homolysis_kcal_per_mol": 103.7}
{"bond": "N-H", "radicals_formed": "CCC[N]C(=O)NCO + hydrogen atom ([H])", "enthalpy_of_homolysis_kcal_per_mol": 103.2}
{"bond": "C-H", "radicals_formed": "[CH2]CCNC(=O)NCO + hydrogen atom ([H])", "enthalpy_of_homolysis_kcal_per_mol": 101.4}
{"bond": "C-H", "radicals_formed": "C[CH]CNC(=O)NCO + hydrogen atom ([H])", "enthalpy_of_homolysis_kcal_per_mol": 99.1}
{"bond": "C-H", "radicals_formed": "CCCNC(=O)N[CH]O + hydrogen atom ([H])", "enthalpy_of_homolysis_kcal_per_mol": 97.3}
{"bond": "C-N", "radicals_formed": "CCC[NH] + O=[C]NCO", "enthalpy_of_homolysis_kcal_per_mol": 96.2}
{"bond": "C-N", "radicals_formed": "CCCN[C]=O + [NH]CO", "enthalpy_of_homolysis_kcal_per_mol": 95.7}
{"bond": "C-O", "radicals_formed": "[CH2]NC(=O)NCCC + hydroxyl radical ([OH])", "enthalpy_of_homolysis_kcal_per_mol": 93.9}
{"bond": "C-N", "radicals_formed": "CCCNC([NH])=O + [CH2]O", "enthalpy_of_homolysis_kcal_per_mol": 93.3}
{"bond": "C-H", "radicals_formed": "CC[CH]NC(=O)NCO + hydrogen atom ([H])", "enthalpy_of_homolysis_kcal_per_mol": 93.2}
{"bond": "C-N", "radicals_formed": "[CH2]CC + [NH]C(=O)NCO", "enthalpy_of_homolysis_kcal_per_mol": 92.0}
{"bond": "C-C", "radicals_formed": "methyl radical ([CH3]) + [CH2]CNC(=O)NCO", "enthalpy_of_homolysis_kcal_per_mol": 89.9}
{"bond": "C-C", "radicals_formed": "ethyl radical ([CH2]C) + [CH2]NC(=O)NCO", "enthalpy_of_homolysis_kcal_per_mol": 82.8}